# Calculated tautomeric equilibria (isolated molecules, 298.15 K, ±0.4 kcal/mol)

tautomer A,tautomer B,ΔH (A to B) (kcal/mol),ΔG (A to B) (kcal/mol),B at equilibrium (%)
OC1=C(Br)CC(O)O1,O=C1OC(O)CC1Br,-22.6,-22.3,>99